Computed reaction energies (isolated molecules, 298.15 K, machine-learned potential, ±0.03 eV)

reaction: ΔH (eV) | ΔG (eV)
- COCCCCC1CC1 + ClCl (chlorine) -> COCCCCC1CC1Cl + Cl (hydrogen chloride): -1.240 | -1.211
- N=C(CC1CCC1)OCc1ccc([N+](=O)[O-])cc1 + [H][H] (hydrogen) -> CCC(C)CC(=N)OCc1ccc([N+](=O)[O-])cc1: -1.562 | -1.236
- CS(=O)(=O)C=NOC(=O)CC=O + NO (hydroxylamine) -> CS(=O)(=O)C=NOC(=O)CC=NO + O (water): -0.654 | -0.582
- C=CCCC(O)Br + ClCl (chlorine) -> C=CC(Cl)CC(O)Br + Cl (hydrogen chloride): -1.304 | -1.287